## Calculated heats of reaction (gas phase, 298.15 K, ±0.03 eV)

| reaction | heat of reaction (eV) |
| --- | --- |
| FC(F)c1ccc(Cl)nc1 + Cl ⇌ FC(F)c1cccnc1 + ClCl | 1.314 |